Computed bonds broken and formed (isolated molecules, 298.15 K, bond dissociation enthalpies in kJ/mol, machine-learned potential, ±2 kJ/mol)

CC(=O)c1nc2ccc(F)cc2[nH]1 + Cl (hydrogen chloride) -> CC(=O)c1nc2ccc(Cl)cc2[nH]1 + F (hydrogen fluoride)
Broken: C-F in CC(=O)c1nc2ccc(F)cc2[nH]1 528, Cl-H in Cl (hydrogen chloride) 431
Formed: C-Cl in CC(=O)c1nc2ccc(Cl)cc2[nH]1 405, F-H in F (hydrogen fluoride) 570
ΔH = 959 - 975 = -16 kJ/mol